Cup cut from silicon, H86Si74, heated, 1.5 ps at each temperature, computed

temperature (K)  bonds left from before heating  pieces  outcome
300              100%                            1       holds its shape
700              100%                            1       holds its shape
1100             100%                            1       holds its shape
1600             100%                            1       holds its shape
2200             100%                            1       holds its shape

Dumbbell cut from silicon, H20Si14, heated, 1.5 ps at each temperature

temperature (K),bonds left from before heating,pieces,outcome
300,100%,1,holds its shape
700,100%,1,holds its shape
1100,100%,1,holds its shape
1600,100%,1,holds its shape
2200,100%,1,holds its shape

Snake cut from magnesium oxide, Mg17O17, heated, 1.5 ps at each temperature

temperature (K): 300, 700, 1100, 1600, 2200
bonds left from before heating: 100%, 100%, 96%, 82%, 66%
pieces: 1, 1, 1, 1, 1
outcome: holds its shape, holds its shape, holds its shape, rearranges, loses its order

Spiral cut from silver, Ag50

Root-mean-square spreads of the atoms along three axes (Å): as cut 4.8 × 4.4 × 3.5, relaxed 3.2 × 2.5 × 2.2

Energy released: 36.0 eV, error not measured

As cut (Å):
Ag -6.11 -4.03 6.06
Ag -6.09 -2.03 4.08
Ag -6.10 -0.01 2.04
Ag -6.13 -0.01 6.11
Ag -6.08 2.05 4.06
Ag -6.09 2.01 12.18
Ag -6.10 4.06 10.17
Ag -4.06 -6.08 6.08
Ag -4.06 -4.05 4.07
Ag -4.08 -2.05 6.07
Ag -4.10 -0.02 4.07
Ag -4.09 2.04 2.03
Ag -4.05 2.02 10.15
Ag -4.06 4.03 4.05
Ag -4.07 4.06 12.14
Ag -4.04 6.06 2.01
Ag -4.03 6.07 10.15
Ag -2.05 -8.12 6.08
Ag -2.06 -6.10 4.07
Ag -2.06 4.07 2.04
Ag -2.03 4.06 10.15
Ag -2.05 6.04 4.05
Ag -2.05 6.11 12.15
Ag 0.01 -6.08 6.07
Ag 0.02 6.08 2.05
Ag 0.02 6.07 10.17
Ag 2.03 -8.06 6.10
Ag 1.99 -6.09 8.12
Ag 2.03 4.02 2.05
Ag 2.00 4.03 10.14
Ag 2.01 6.08 -0.04
Ag 2.00 6.12 8.11
Ag 4.10 -6.07 6.09
Ag 4.06 -4.07 8.11
Ag 4.05 4.03 -0.02
Ag 4.04 4.05 8.11
Ag 4.09 6.09 2.05
Ag 4.05 6.11 10.18
Ag 6.08 -6.08 8.11
Ag 6.07 -4.04 6.08
Ag 6.14 -2.04 8.11
Ag 6.12 0.02 2.03
Ag 6.09 0.03 10.16
Ag 6.10 2.05 -0.00
Ag 6.09 2.04 8.12
Ag 6.10 4.09 2.02
Ag 6.09 4.05 10.14
Ag 8.09 -4.09 8.13
Ag 8.16 0.00 -0.00
Ag 8.13 -0.02 8.11

Relaxed (Å):
Ag -3.81 -3.82 7.57
Ag -4.54 -2.55 4.93
Ag -3.98 -0.82 2.76
Ag -4.51 -1.13 7.48
Ag -4.29 0.35 5.21
Ag -2.31 -1.87 8.99
Ag -4.22 1.71 7.74
Ag -2.51 -4.73 5.26
Ag -2.11 -2.70 3.31
Ag -2.20 -2.22 6.14
Ag -1.71 -0.11 4.32
Ag -3.11 1.79 2.91
Ag -2.05 0.28 7.14
Ag -2.55 2.54 5.48
Ag -1.93 0.96 9.78
Ag -1.94 4.29 3.32
Ag -1.78 3.14 8.02
Ag 2.09 -4.56 6.22
Ag 0.00 -3.57 4.79
Ag -0.26 2.15 3.63
Ag 0.66 1.93 9.28
Ag -0.53 4.41 5.74
Ag -1.03 3.59 10.57
Ag 0.28 -1.05 6.04
Ag 0.80 4.79 3.32
Ag 0.44 4.77 8.35
Ag -0.25 -3.43 7.64
Ag 0.18 -0.76 8.78
Ag 2.07 3.15 5.21
Ag 2.61 3.22 7.91
Ag 2.36 4.73 1.11
Ag 1.93 5.74 5.90
Ag 0.42 -1.31 3.09
Ag 0.12 1.78 6.47
Ag 2.37 2.36 2.49
Ag 4.47 4.35 6.18
Ag 3.59 4.73 3.58
Ag 3.12 5.82 8.37
Ag 2.27 -2.24 7.63
Ag 1.88 0.54 4.56
Ag 2.34 0.49 7.41
Ag 4.37 -0.50 5.54
Ag 3.61 1.35 9.65
Ag 3.66 -0.31 2.83
Ag 4.92 1.69 7.15
Ag 4.45 2.04 4.40
Ag 5.06 3.83 8.90
Ag 4.53 -3.13 6.42
Ag 2.52 -2.30 4.63
Ag 4.61 -0.89 8.25